## Bond strengths of O=Cc1nc(F)c[nH]1 (calculated, gas phase, 298.15 K, ±0.5 kcal/mol)

{"bond": "C-H", "radicals_formed": "O=[C]c1nc(F)c[nH]1 + hydrogen atom ([H])", "bond_dissociation_enthalpy_kcal_per_mol": 94.5}
{"bond": "N-H", "radicals_formed": "O=CC1=NC(F)=C[N]1 + hydrogen atom ([H])", "bond_dissociation_enthalpy_kcal_per_mol": 97.6}
{"bond": "C-C", "radicals_formed": "formyl radical ([CH]=O) + Fc1c[nH][c]n1", "bond_dissociation_enthalpy_kcal_per_mol": 106.5}
{"bond": "C-H", "radicals_formed": "O=Cc1nc(F)[c][nH]1 + hydrogen atom ([H])", "bond_dissociation_enthalpy_kcal_per_mol": 122.4}
{"bond": "C-F", "radicals_formed": "O=Cc1n[c]c[nH]1 + fluorine atom ([F])", "bond_dissociation_enthalpy_kcal_per_mol": 129.2}